Relaxed molecules: computed positions (Å); atoms in the order of the SMILES, hydrogens last

atom x y z
C1 1.364 0.743 -3.299
C2 0.668 0.396 -2.211
C3 0.884 -0.868 -1.530
C4 0.240 -1.239 -0.416
Br5 0.589 -2.917 0.381
C6 -0.833 -0.433 0.261
O7 -1.861 -0.182 -0.337
C8 -0.608 0.070 1.642
C9 0.627 0.095 2.154
C10 -1.815 0.607 2.344
H11 1.192 1.686 -3.798
H12 2.117 0.088 -3.716
H13 -0.090 1.060 -1.818
H14 1.624 -1.538 -1.951
H15 1.475 -0.293 1.607
H16 0.814 0.513 3.133
H17 -1.548 0.983 3.329
H18 -2.569 -0.172 2.456
H19 -2.271 1.407 1.765

Bonds of each atom but hydrogen, with their lengths:
C1: C2 1.337, H11 1.081, H12 1.082
C2: C1 1.337, C3 1.452, H13 1.082
C3: C2 1.452, C4 1.339, H14 1.083
C4: C3 1.339, Br5 1.890, C6 1.503
Br5: C4 1.890
C6: C4 1.503, O7 1.215, C8 1.487
O7: C6 1.215
C8: C6 1.487, C9 1.337, C10 1.496
C9: C8 1.337, H15 1.081, H16 1.081
C10: C8 1.496, H17 1.088, H18 1.090, H19 1.088

Double bonds: C1=C2, C3=C4, C6=O7, C8=C9

C3=C4 E: C2 and Br5 on opposite sides

SMILES: C=C/C=C(/Br)C(=O)C(=C)C

atom x y z
C1 2.987 2.930 1.322
C2 1.940 2.035 0.733
O3 2.036 1.314 -0.211
O4 0.785 2.199 1.468
O5 -0.264 1.388 0.932
C6 -0.778 1.975 -0.187
O7 -0.418 3.013 -0.649
C8 -1.885 1.121 -0.778
O9 -2.232 -0.028 -0.059
C10 -1.477 -1.160 -0.247
C11 -0.245 -1.180 -0.887
C12 0.428 -2.396 -1.017
C13 -0.113 -3.568 -0.509
C14 -1.345 -3.527 0.139
C15 -2.029 -2.329 0.272
H16 3.962 2.569 1.013
H17 2.911 2.961 2.405
H18 2.833 3.934 0.934
H19 -1.592 0.893 -1.804
H20 -2.771 1.753 -0.809
H21 0.225 -0.281 -1.252
H22 1.390 -2.410 -1.508
H23 0.418 -4.502 -0.613
H24 -1.778 -4.432 0.542
H25 -2.987 -2.276 0.768

Bonds of each atom but hydrogen, with their lengths:
C1: C2 1.498, H16 1.085, H17 1.086, H18 1.087
C2: C1 1.498, O3 1.192, O4 1.379
O3: C2 1.192
O4: C2 1.379, O5 1.430
O5: O4 1.430, C6 1.364
C6: O5 1.364, O7 1.192, C8 1.518
O7: C6 1.192
C8: C6 1.518, O9 1.399, H19 1.091, H20 1.089
O9: C8 1.399, C10 1.374
C10: O9 1.374, C11 1.388, C15 1.393
C11: C10 1.388, C12 1.396, H21 1.078
C12: C11 1.396, C13 1.387, H22 1.080
C13: C12 1.387, C14 1.393, H23 1.079
C14: C13 1.393, C15 1.386, H24 1.081
C15: C10 1.393, C14 1.386, H25 1.080

Double bonds: C2=O3, C6=O7
Aromatic bonds: C10:C11, C10:C15, C11:C12, C12:C13, C13:C14, C14:C15

SMILES: CC(=O)OOC(=O)COc1ccccc1

atom x y z
Si1 -1.832 -1.134 1.355
C2 -1.117 0.368 0.478
N3 -1.994 1.366 0.255
C4 -1.560 2.456 -0.380
C5 -0.250 2.615 -0.815
C6 0.654 1.588 -0.585
C7 0.225 0.436 0.065
C8 1.149 -0.699 0.340
C9 0.996 -1.989 -0.425
C10 2.185 -1.104 -0.669
H11 -2.056 -2.231 0.392
H12 -0.901 -1.623 2.393
H13 -3.108 -0.748 1.977
H14 -2.294 3.233 -0.548
H15 0.050 3.522 -1.320
H16 1.683 1.675 -0.906
H17 1.434 -0.811 1.379
H18 1.144 -2.915 0.109
H19 0.234 -2.016 -1.190
H20 3.146 -1.429 -0.304
H21 2.211 -0.560 -1.602

Bonds of each atom but hydrogen, with their lengths:
Si1: C2 1.881, H11 1.477, H12 1.478, H13 1.471
C2: Si1 1.881, N3 1.347, C7 1.406
N3: C2 1.347, C4 1.334
C4: N3 1.334, C5 1.389, H14 1.082
C5: C4 1.389, C6 1.387, H15 1.081
C6: C5 1.387, C7 1.391, H16 1.081
C7: C2 1.406, C6 1.391, C8 1.489
C8: C7 1.489, C9 1.508, C10 1.502, H17 1.083
C9: C8 1.508, C10 1.502, H18 1.079, H19 1.080
C10: C8 1.502, C9 1.502, H20 1.078, H21 1.080

Aromatic bonds: C2:N3, C2:C7, N3:C4, C4:C5, C5:C6, C6:C7

SMILES: [SiH3]c1ncccc1C1CC1

atom x y z
N1 -1.451 4.481 3.555
C2 -1.063 3.508 3.059
C3 -0.581 2.308 2.439
C4 -1.394 1.178 2.376
C5 -0.924 0.019 1.772
C6 0.358 -0.026 1.227
C7 0.878 -1.246 0.532
C8 -0.046 -2.477 0.440
O9 -0.655 -3.147 1.234
N10 0.067 -2.510 -0.918
C11 0.846 -1.276 -1.037
C12 0.137 -0.136 -1.738
C13 0.068 -0.339 -3.236
O14 -0.628 -1.557 -3.486
C15 1.169 1.110 1.310
C16 0.710 2.273 1.905
H17 -2.386 1.208 2.804
H18 -1.548 -0.863 1.743
H19 1.861 -1.515 0.915
H20 -0.462 -2.995 -1.624
H21 1.828 -1.445 -1.482
H22 0.673 0.796 -1.541
H23 -0.871 -0.026 -1.332
H24 -0.452 0.501 -3.701
H25 1.080 -0.390 -3.650
H26 -0.726 -1.666 -4.434
H27 2.171 1.080 0.902
H28 1.338 3.149 1.964

Bonds of each atom but hydrogen, with their lengths:
N1: C2 1.159
C2: N1 1.159, C3 1.434
C3: C2 1.434, C4 1.393, C16 1.398
C4: C3 1.393, C5 1.389, H17 1.081
C5: C4 1.389, C6 1.394, H18 1.081
C6: C5 1.394, C7 1.497, C15 1.398
C7: C6 1.497, C8 1.542, C11 1.570, H19 1.089
C8: C7 1.542, O9 1.204, N10 1.363
O9: C8 1.204
N10: C8 1.363, C11 1.464, H20 1.007
C11: C7 1.570, N10 1.464, C12 1.514, H21 1.091
C12: C11 1.514, C13 1.513, H22 1.093, H23 1.092
C13: C12 1.513, O14 1.425, H24 1.092, H25 1.095
O14: C13 1.425, H26 0.959
C15: C6 1.398, C16 1.385, H27 1.082
C16: C3 1.398, C15 1.385, H28 1.079

Double bond: C8=O9
Triple bond: N1#C2
Aromatic bonds: C3:C4, C3:C16, C4:C5, C5:C6, C6:C15, C15:C16

SMILES: N#Cc1ccc([C@H]2C(=O)N[C@H]2CCO)cc1

atom x y z
C1 -0.257 -0.329 -2.661
N2 0.095 -1.055 -1.449
C3 0.234 -0.420 -0.351
C4 0.606 -1.238 0.862
Si5 -0.832 -2.276 1.480
C6 0.081 1.078 -0.167
C7 1.457 1.718 0.026
C8 -0.850 1.433 0.990
H9 -0.270 -1.030 -3.491
H10 0.461 0.460 -2.895
H11 -1.248 0.124 -2.589
H12 1.401 -1.931 0.585
H13 0.976 -0.614 1.675
H14 -1.262 -3.230 0.443
H15 -0.418 -3.021 2.687
H16 -1.973 -1.409 1.838
H17 -0.353 1.487 -1.079
H18 1.935 1.351 0.936
H19 1.358 2.800 0.114
H20 2.117 1.501 -0.812
H21 -1.841 1.002 0.853
H22 -0.956 2.516 1.059
H23 -0.460 1.079 1.943

Bonds of each atom but hydrogen, with their lengths:
C1: N2 1.456, H9 1.086, H10 1.092, H11 1.092
N2: C1 1.456, C3 1.276
C3: N2 1.276, C4 1.510, C6 1.517
C4: C3 1.510, Si5 1.878, H12 1.090, H13 1.090
Si5: C4 1.878, H14 1.473, H15 1.478, H16 1.477
C6: C3 1.517, C7 1.530, C8 1.527, H17 1.090
C7: C6 1.530, H18 1.091, H19 1.090, H20 1.089
C8: C6 1.527, H21 1.089, H22 1.090, H23 1.089

Double bond: N2=C3

N2=C3 E: C1 and C4 on opposite sides

SMILES: C/N=C(/C[SiH3])C(C)C

atom x y z
C1 1.884 2.627 -2.074
C2 1.701 1.988 -0.923
C3 0.964 0.700 -0.714
Cl4 0.428 -0.030 -2.310
N5 -0.103 0.894 0.187
C6 -0.807 -0.171 0.735
C7 -0.519 -1.467 0.590
C8 -1.277 -2.570 1.278
C9 -2.376 -2.083 2.110
N10 -3.238 -1.672 2.760
H11 2.427 3.560 -2.096
H12 1.505 2.235 -3.005
H13 2.090 2.402 0.000
H14 1.631 -0.060 -0.310
H15 -0.647 1.725 0.019
H16 -1.636 0.138 1.359
H17 0.278 -1.795 -0.062
H18 -0.613 -3.159 1.913
H19 -1.695 -3.259 0.542

Bonds of each atom but hydrogen, with their lengths:
C1: C2 1.329, H11 1.080, H12 1.079
C2: C1 1.329, C3 1.499, H13 1.084
C3: C2 1.499, Cl4 1.835, N5 1.410, H14 1.089
Cl4: C3 1.835
N5: C3 1.410, C6 1.389, H15 1.007
C6: N5 1.389, C7 1.336, H16 1.083
C7: C6 1.336, C8 1.505, H17 1.081
C8: C7 1.505, C9 1.462, H18 1.091, H19 1.091
C9: C8 1.462, N10 1.155
N10: C9 1.155

Double bonds: C1=C2, C6=C7
Triple bond: C9#N10

C3 [C@H]: H14, Cl4, N5 anticlockwise seen from C2
C6=C7 E: N5 and C8 on opposite sides

SMILES: C=C[C@H](Cl)N/C=C/CC#N